# Calculated acidities of CC=CC(=O)COC (gas phase, 298.15 K, ±1.9 kJ/mol)

ion formed        atom  deprotonation enthalpy (kJ/mol)
CC=CC(=O)[CH-]OC  C     1508.9